Vibrations, computed (gas phase, harmonic):

CN(c1ccc(/N=C\[C@H]2CCCCO2)c(B(O)O)c1)[Si](C)(C)C, C16H27BN2O3Si

Vibrational wavenumbers, cm⁻¹: 18, 23, 40, 44, 51, 80, 90, 104, 110, 115, 124, 139, 147, 162, 184, 197, 207, 217, 222, 244, 256, 267, 270, 293, 314, 327, 355, 365, 393, 412, 427, 435, 438, 494, 499, 521, 541, 573, 598, 607, 642, 662, 681, 690, 692, 697, 711, 731, 770, 772, 778, 804, 831, 838, 843, 856, 864, 868, 873, 881, 906, 912, 919, 937, 940, 994, 1022, 1027, 1042, 1065, 1072, 1078, 1112, 1135, 1146, 1155, 1169, 1201, 1216, 1220, 1227, 1236, 1291, 1292, 1294, 1298, 1300, 1314, 1317, 1330, 1339, 1364, 1377, 1391, 1394, 1396, 1415, 1421, 1444, 1456, 1459, 1460, 1462, 1468, 1471, 1474, 1480, 1481, 1489, 1504, 1506, 1518, 1528, 1532, 1602, 1637, 1674, 2998, 3008, 3027, 3028, 3030, 3033, 3039, 3039, 3071, 3083, 3084, 3088, 3094, 3104, 3105, 3108, 3109, 3112, 3119, 3121, 3129, 3152, 3195, 3210, 3220, 3548, 3859
Zero-point energy: 1106.6 kJ/mol
Entropy at 298.15 K (vibrations below 60 cm^-1 counted as 60): 705.2 J/(mol K)
Rotational constants (GHz): 0.315, 0.130, 0.099

N#Cc1ccc(CC(=N)F)cc1, C9H7FN2

Vibrational wavenumbers, cm⁻¹: 17, 50, 59, 128, 147, 258, 306, 388, 407, 422, 458, 534, 548, 553, 632, 655, 716, 771, 827, 855, 858, 885, 917, 964, 977, 992, 1042, 1062, 1128, 1186, 1200, 1218, 1230, 1308, 1318, 1341, 1362, 1446, 1480, 1548, 1615, 1661, 1774, 2281, 3075, 3142, 3186, 3189, 3211, 3212, 3502
Zero-point energy: 371.1 kJ/mol
Entropy at 298.15 K (vibrations below 60 cm^-1 counted as 60): 428.1 J/(mol K)
Rotational constants (GHz): 2.659, 0.446, 0.423